# Enthalpies of isomers (computed, gas phase, 298.15 K)

## C12H19N5O (±1.2 kJ/mol)

isomer	ΔH relative to the lowest isomer listed (kJ/mol)
C(=N\c1ncc[nH]1)/N1COCC[C@H]2CCNC[C@@H]21	0
C(=N\c1ncc[nH]1)/N1COCC[C@H]2CCNC[C@H]21	8
C(=N/c1ncc[nH]1)/N1COCC[C@H]2CCNC[C@@H]21	22
C(=N/c1ncc[nH]1)/N1COCC[C@H]2CCNC[C@H]21	45

## C6H6F3NO3 (±2 kJ/mol)

isomer	ΔH relative to the lowest isomer listed (kJ/mol)
O=C(O)N1C[C@H](C(F)(F)F)CC1=O	0
NC(=O)C(=O)CCC(=O)C(F)(F)F	125
O=C1[C@H]([N+](=O)[O-])CC[C@H]1C(F)(F)F	403
C=C[C@H](O/C=C/[N+](=O)[O-])C(F)(F)F	561

## C9H11NO3 (±2 kJ/mol)

isomer	ΔH relative to the lowest isomer listed (kJ/mol)
O=C(NCc1ccccc1)OCO	0
O=C(NCO)OCc1ccccc1	11
COC(=O)OCc1ccc(N)cc1	29
CCOC(=O)OCc1ccncc1	51
CC(=O)OCOCc1ccncc1	82
COC(=O)COCc1ccncc1	123

## C10H12S (±0.9 kJ/mol)

isomer	ΔH relative to the lowest isomer listed (kJ/mol)
C#C[C@H](C=C)S/C=C\C1CC1	0
C#C[C@H](C=C)S/C=C/C1CC1	0

## C8H12N2OS (±2 kJ/mol)

isomer	ΔH relative to the lowest isomer listed (kJ/mol)
CC(=O)Nc1cc(C(C)C)sn1	0
C[C@H](N)c1nc2c(s1)COCC2	92
c1c[nH]c(S[C@H]2CCCOC2)n1	105
C[C@H]1N[C@]2(O)CSC[C@H](C#N)[C@H]12	134
C[C@H]1CCc2c(c[nH]c2NO)S1	223
CC(C)c1cnsc1/C=C/NO	267

## C7H13NO3 (±2 kJ/mol)

isomer	ΔH relative to the lowest isomer listed (kJ/mol)
CC(C)COC(=O)NCC=O	0
O=C(NCCO)OCC1CC1	83
COCNC(=O)OCC1CC1	115

## C4H7F3O2 (±0.8 kJ/mol)

isomer	ΔH relative to the lowest isomer listed (kJ/mol)
C[C@H](O)[C@@H](O)C(F)(F)F	0
C[C@H](O)[C@H](O)C(F)(F)F	6

## C13H10F3NO (±3 kJ/mol)

isomer	ΔH relative to the lowest isomer listed (kJ/mol)
CC(=O)Nc1ccc2cccc(C(F)(F)F)c2c1	0
CC(=O)Nc1cccc2ccc(C(F)(F)F)cc12	2